Computed conformers (gas phase, atoms numbered as in the SMILES, hydrogens last, ±0.4 kJ/mol):

**C=C[C@@H](Oc1cc2cnccc2c2nnncc12)[C@@H]1CCCO1**

conformer	shape	energy above the lowest (kJ/mol)
1	C1-C2-C3-O4 -4°; C2-C3-O4-C5 -85°; C3-O4-C5-C6 10°; C2-C3-C19-C20 -69°	0.00
2	C1-C2-C3-O4 1°; C2-C3-O4-C5 -142°; C3-O4-C5-C6 -12°; C2-C3-C19-C20 -75°	0.81
3	C1-C2-C3-O4 -4°; C2-C3-O4-C5 -83°; C3-O4-C5-C6 8°; C2-C3-C19-C20 173°	2.18
4	C1-C2-C3-O4 128°; C2-C3-O4-C5 -140°; C3-O4-C5-C6 -16°; C2-C3-C19-C20 -73°	3.26

**CC(=O)OCN(C)C(=O)CBr**

conformer	shape	energy above the lowest (kJ/mol)
1	C1-C2-O4-C5 -178°; C2-O4-C5-N6 84°; O4-C5-N6-C7 -96°; C5-N6-C8-O9 -173°; N6-C8-C10-Br11 78°	0.00
2	C1-C2-O4-C5 -179°; C2-O4-C5-N6 173°; O4-C5-N6-C7 -83°; C5-N6-C8-O9 -171°; N6-C8-C10-Br11 76°	5.16
3	C1-C2-O4-C5 174°; C2-O4-C5-N6 -166°; O4-C5-N6-C7 -68°; C5-N6-C8-O9 -167°; N6-C8-C10-Br11 -80°	6.09
4	C1-C2-O4-C5 -178°; C2-O4-C5-N6 -178°; O4-C5-N6-C7 74°; C5-N6-C8-O9 -6°; N6-C8-C10-Br11 74°	8.72
5	C1-C2-O4-C5 -179°; C2-O4-C5-N6 -179°; O4-C5-N6-C7 71°; C5-N6-C8-O9 -8°; N6-C8-C10-Br11 -78°	8.97

**NC(=O)[C@@H](NC(=O)c1ccccc1)[N+](=O)[O-]**

conformer	shape	energy above the lowest (kJ/mol)
1	H17-N1-C2-O3 -168°; N1-C2-C4-N5 175°; C2-C4-N5-C6 -171°; C4-N5-C6-O7 1°; N5-C6-C8-C9 162°; hydrogen bond N1-H···O16 2.22 Å	0.00
2	H17-N1-C2-O3 -8°; N1-C2-C4-N5 178°; C2-C4-N5-C6 -164°; C4-N5-C6-O7 -1°; N5-C6-C8-C9 -160°; hydrogen bond N1-H···O15 2.18 Å	0.60
3	H17-N1-C2-O3 172°; N1-C2-C4-N5 74°; C2-C4-N5-C6 -87°; C4-N5-C6-O7 5°; N5-C6-C8-C9 22°; hydrogen bond N1-H···O7 2.04 Å	13.18
4	H17-N1-C2-O3 0°; N1-C2-C4-N5 40°; C2-C4-N5-C6 -151°; C4-N5-C6-O7 13°; N5-C6-C8-C9 -16°	23.75

**CC(=O)NCC(=O)CNC(C)=O**

conformer	shape	energy above the lowest (kJ/mol)
1	C1-C2-N4-C5 -176°; C2-N4-C5-C6 172°; N4-C5-C6-O7 1°; C5-C6-C8-N9 180°; C6-C8-N9-C10 -178°	0.00
2	C1-C2-N4-C5 -179°; C2-N4-C5-C6 164°; N4-C5-C6-O7 6°; C5-C6-C8-N9 -153°; C6-C8-N9-C10 64°	2.33
3	C1-C2-N4-C5 175°; C2-N4-C5-C6 84°; N4-C5-C6-O7 177°; C5-C6-C8-N9 180°; C6-C8-N9-C10 -166°	4.64
4	C1-C2-N4-C5 179°; C2-N4-C5-C6 -87°; N4-C5-C6-O7 -151°; C5-C6-C8-N9 -169°; C6-C8-N9-C10 77°	6.69
5	C1-C2-N4-C5 -177°; C2-N4-C5-C6 84°; N4-C5-C6-O7 155°; C5-C6-C8-N9 169°; C6-C8-N9-C10 -74°	6.69

**CC(C)(C)c1cc(CCO)c(C#CSCC#N)nn1**

conformer	shape	energy above the lowest (kJ/mol)
1	C1-C2-C5-C6 -179°; C6-C7-C8-C9 93°; C7-C8-C9-O10 -174°; C8-C9-O10-H34 -76°; C13-S14-C15-C16 56°; hydrogen bond O10-H···N17 2.06 Å	0.00
2	C1-C2-C5-C6 -1°; C6-C7-C8-C9 69°; C7-C8-C9-O10 60°; C8-C9-O10-H34 77°; C13-S14-C15-C16 -53°; hydrogen bond O10-H···N17 2.06 Å	3.25
3	C1-C2-C5-C6 -1°; C6-C7-C8-C9 94°; C7-C8-C9-O10 -64°; C8-C9-O10-H34 177°; C13-S14-C15-C16 58°	8.05
4	C1-C2-C5-C6 178°; C6-C7-C8-C9 103°; C7-C8-C9-O10 160°; C8-C9-O10-H34 55°; C13-S14-C15-C16 -63°	10.68
5	C1-C2-C5-C6 -1°; C6-C7-C8-C9 96°; C7-C8-C9-O10 -64°; C8-C9-O10-H34 -78°; C13-S14-C15-C16 58°	11.74

**CC(=O)COCF**

conformer	shape	energy above the lowest (kJ/mol)
1	C1-C2-C4-O5 -22°; C2-C4-O5-C6 -92°; C4-O5-C6-F7 69°	0.00
2	C1-C2-C4-O5 175°; C2-C4-O5-C6 76°; C4-O5-C6-F7 72°	0.76
3	C1-C2-C4-O5 22°; C2-C4-O5-C6 84°; C4-O5-C6-F7 73°	4.59
4	C1-C2-C4-O5 -173°; C2-C4-O5-C6 -170°; C4-O5-C6-F7 -67°	8.56